Calculated conformers (gas phase, atoms numbered as in the SMILES, hydrogens last, ±0.004 eV)

FC(F)[C@H]1CC[C@@H]2NCCC[C@@H]21:

conformer	shape	relative energy (eV)
1	F1-C2-C4-C5 -177°; C6 on C7 equatorial; C4 on C12 axial	0.000
2	F1-C2-C4-C5 -65°; C6 on C7 axial; C4 on C12 equatorial	0.035
3	F1-C2-C4-C5 62°	0.107
4	F1-C2-C4-C5 61°	0.141
5	F1-C2-C4-C5 60°	0.163

CN(C)C=C=CC#N:

conformer	shape	relative energy (eV)
1	C1-N2-C4-C5 9°	0.000
2	C1-N2-C4-C5 143°	0.002

CC(C)[C@]1(C)CN[C@@H](OCO)[C@H]1C:

conformer	shape	relative energy (eV)
1	C1-C2-C4-C5 171°; N7-C8-O9-C10 -62°; C8-O9-C10-O11 81°; O9-C10-O11-H30 -59°; hydrogen bond O11-H···N7 2.04 Å	0.000
2	C1-C2-C4-C5 -71°; N7-C8-O9-C10 -80°; C8-O9-C10-O11 75°; O9-C10-O11-H30 66°	0.016
3	C1-C2-C4-C5 -165°; N7-C8-O9-C10 -54°; C8-O9-C10-O11 85°; O9-C10-O11-H30 -55°; hydrogen bond O11-H···N7 2.07 Å	0.018
4	C1-C2-C4-C5 53°; N7-C8-O9-C10 -70°; C8-O9-C10-O11 -72°; O9-C10-O11-H30 -64°	0.058
5	C1-C2-C4-C5 -42°; N7-C8-O9-C10 -55°; C8-O9-C10-O11 85°; O9-C10-O11-H30 -55°; hydrogen bond O11-H···N7 2.07 Å	0.071

CC(C)[C@]1(C)CN[C@@H](OCO)[C@@H]1C:

conformer	shape	relative energy (eV)
1	C1-C2-C4-C5 83°; N7-C8-O9-C10 -58°; C8-O9-C10-O11 83°; O9-C10-O11-H30 -53°; hydrogen bond O11-H···N7 2.04 Å	0.000
2	C1-C2-C4-C5 -52°; N7-C8-O9-C10 53°; C8-O9-C10-O11 -79°; O9-C10-O11-H30 60°; hydrogen bond O11-H···N7 2.07 Å	0.035
3	C1-C2-C4-C5 65°; N7-C8-O9-C10 -146°; C8-O9-C10-O11 -72°; O9-C10-O11-H30 -65°	0.042
4	C1-C2-C4-C5 69°; N7-C8-O9-C10 -75°; C8-O9-C10-O11 73°; O9-C10-O11-H30 -65°; hydrogen bond O11-H···N7 2.24 Å	0.045
5	C1-C2-C4-C5 -40°; N7-C8-O9-C10 -67°; C8-O9-C10-O11 -71°; O9-C10-O11-H30 -63°	0.054

CCc1cc2cncnc2c(/C=N/c2cn(C(N)=O)nn2)c1OC:

conformer	shape	relative energy (eV)
1	C1-C2-C3-C4 -99°; C10-C11-C12-N13 -146°; C12-N13-C14-C15 -169°; C15-N16-C17-N18 -180°; N16-C17-N18-H35 180°	0.000
2	C1-C2-C3-C4 -98°; C10-C11-C12-N13 -149°; C12-N13-C14-C15 -174°; C15-N16-C17-N18 179°; N16-C17-N18-H35 180°	0.002
3	C1-C2-C3-C4 -100°; C10-C11-C12-N13 -163°; C12-N13-C14-C15 -172°; C15-N16-C17-N18 -178°; N16-C17-N18-H35 -179°	0.004
4	C1-C2-C3-C4 -1°; C10-C11-C12-N13 -157°; C12-N13-C14-C15 -168°; C15-N16-C17-N18 -179°; N16-C17-N18-H35 0°	0.029

CCc1cc2cncnc2c(/C=N\c2cn(C(N)=O)nn2)c1OC:

conformer	shape	relative energy (eV)
1	C1-C2-C3-C4 -106°; C10-C11-C12-N13 125°; C12-N13-C14-C15 -52°; C15-N16-C17-N18 178°; N16-C17-N18-H35 2°	0.000
2	C1-C2-C3-C4 -104°; C10-C11-C12-N13 129°; C12-N13-C14-C15 144°; C15-N16-C17-N18 179°; N16-C17-N18-H35 -179°	0.031
3	C1-C2-C3-C4 103°; C10-C11-C12-N13 55°; C12-N13-C14-C15 -144°; C15-N16-C17-N18 -179°; N16-C17-N18-H35 -1°	0.031
4	C1-C2-C3-C4 1°; C10-C11-C12-N13 -134°; C12-N13-C14-C15 -147°; C15-N16-C17-N18 -179°; N16-C17-N18-H35 2°	0.090